Bonds broken and formed, computed (gas phase, 298.15 K, bond dissociation enthalpies in kcal/mol, ±0.6 kcal/mol):

COc1ccc(C(C)=[N+]=[N-])cc1 + CCl → COC + CC(=[N+]=[N-])c1ccc(Cl)cc1: ΔH 4.4 kcal/mol
  broken: O-C in COc1ccc(C(C)=[N+]=[N-])cc1 101.7, C-Cl in CCl 83.6
  formed: O-C in COC 83.5, C-Cl in CC(=[N+]=[N-])c1ccc(Cl)cc1 97.4